**Calculated deprotonation enthalpies (isolated molecules, 298.15 K, machine-learned potential, ±0.02 eV)**

COc1cocc1O

| ion formed | atom | deprotonation enthalpy (eV) |
| --- | --- | --- |
| COc1cocc1[O-] | O | 15.256 |

CS(=O)(=O)c1ccoc1

| ion formed | atom | deprotonation enthalpy (eV) |
| --- | --- | --- |
| [CH2-]S(=O)(=O)c1ccoc1 | C | 15.747 |